Calculated bond dissociation enthalpy by substituent (gas phase, 298.15 K, ±0.5 kcal/mol):

| substituent | molecule | product | bond dissociation enthalpy (kcal/mol) |
| --- | --- | --- | --- |
| dimethylphosphino | CP(C)C(=O)CC(=O)C(C)(C)C | CP(C)[C]=O + [CH2]C(=O)C(C)(C)C | 70.0 |
| methylthio | CSC(=O)CC(=O)C(C)(C)C | CS[C]=O + [CH2]C(=O)C(C)(C)C | 74.9 |
| H | CC(C)(C)C(=O)CC=O | [CH2]C(=O)C(C)(C)C + [CH]=O | 76.7 |
| 4-cyanophenyl | CC(C)(C)C(=O)CC(=O)c1ccc(C#N)cc1 | [CH2]C(=O)C(C)(C)C + N#Cc1ccc([C]=O)cc1 | 78.4 |
| hydroxymethyl | CC(C)(C)C(=O)CC(=O)CO | [CH2]C(=O)C(C)(C)C + O=[C]CO | 80.2 |
| methoxy | COC(=O)CC(=O)C(C)(C)C | CO[C]=O + [CH2]C(=O)C(C)(C)C | 86.0 |